# Geometry and vibrations (computed, isolated molecules, Å, at the energy minimum)

## FC(F)(F)c1cc(Br)ccn1, C6H3BrF3N

14
FC(F)(F)c1cc(Br)ccn1
F -0.760 0.796 -2.705
C -0.915 1.358 -1.501
F -0.335 2.556 -1.540
F -2.219 1.545 -1.311
C -0.319 0.496 -0.411
C 0.297 -0.708 -0.718
C 0.818 -1.434 0.345
Br 1.673 -3.076 0.025
C 0.707 -0.946 1.636
C 0.066 0.277 1.813
N -0.443 0.997 0.816
H 0.367 -1.062 -1.733
H 1.104 -1.492 2.478
H -0.041 0.693 2.805

Vibrational wavenumbers, cm⁻¹: 26, 119, 127, 174, 248, 304, 317, 362, 424, 447, 524, 588, 634, 685, 713, 768, 824, 857, 911, 994, 1007, 1105, 1113, 1145, 1213, 1217, 1263, 1305, 1350, 1438, 1507, 1610, 1625, 3188, 3223, 3238
Zero-point energy: 2.268 eV
Entropy at 298.15 K (vibrations below 60 cm^-1 counted as 60): 407.5 J/(mol K)
Rotational constants (GHz): 1.758, 0.379, 0.330

## CN1CC[C@H]([Si](C)(C)C)[C@@H](C(F)F)[C@H]([N+](=O)[O-])C1, C11H22F2N2O2Si

40
CN1CC[C@H]([Si](C)(C)C)[C@@H](C(F)F)[C@H]([N+](=O)[O-])C1
C 0.011 -1.619 -3.848
N 0.149 -1.311 -2.434
C 0.539 0.077 -2.257
C 0.975 0.421 -0.840
C -0.147 0.592 0.201
Si 0.593 1.621 1.622
C 0.895 3.360 1.007
C -0.519 1.731 3.127
C 2.195 0.814 2.143
C -0.782 -0.720 0.713
C -2.184 -0.429 1.216
F -3.046 -0.230 0.176
F -2.669 -1.491 1.917
C -0.875 -1.914 -0.242
N 0.319 -2.836 -0.115
O 0.221 -3.904 -0.692
O 1.283 -2.480 0.543
C -1.076 -1.644 -1.733
H -0.783 -1.031 -4.333
H 0.950 -1.409 -4.355
H -0.216 -2.676 -3.970
H 1.384 0.254 -2.923
H -0.271 0.759 -2.570
H 1.695 -0.324 -0.500
H 1.517 1.367 -0.913
H -0.938 1.188 -0.274
H 1.618 3.394 0.192
H 1.284 3.980 1.816
H -0.030 3.819 0.655
H -0.737 0.758 3.568
H -1.463 2.235 2.918
H -0.003 2.319 3.890
H 2.591 1.298 3.037
H 2.952 0.881 1.362
H 2.052 -0.244 2.370
H -0.234 -1.076 1.588
H -2.238 0.446 1.856
H -1.697 -2.548 0.088
H -1.846 -0.868 -1.836
H -1.468 -2.560 -2.170

Vibrational wavenumbers, cm⁻¹: 31, 38, 63, 80, 88, 107, 124, 129, 141, 153, 155, 177, 191, 206, 212, 243, 251, 256, 261, 270, 284, 295, 325, 368, 403, 414, 466, 473, 534, 547, 590, 622, 635, 680, 693, 702, 720, 740, 761, 767, 800, 840, 858, 865, 879, 892, 900, 922, 956, 983, 1036, 1050, 1059, 1085, 1102, 1131, 1151, 1159, 1167, 1179, 1200, 1242, 1257, 1290, 1292, 1298, 1301, 1311, 1330, 1349, 1364, 1388, 1394, 1397, 1399, 1405, 1410, 1427, 1437, 1458, 1461, 1463, 1464, 1471, 1478, 1481, 1486, 1487, 1502, 1509, 1514, 1613, 2905, 2949, 2986, 2994, 3022, 3027, 3028, 3032, 3058, 3069, 3085, 3094, 3100, 3100, 3107, 3109, 3109, 3112, 3115, 3116, 3133, 3156
Zero-point energy: 9.082 eV
Entropy at 298.15 K (vibrations below 60 cm^-1 counted as 60): 616.4 J/(mol K)
Rotational constants (GHz): 0.478, 0.299, 0.259

## COc1ccc([C@H]2COC(=O)[C@H]2N)cc1, C11H13NO3

28
COc1ccc([C@H]2COC(=O)[C@H]2N)cc1
C -0.498 4.532 0.720
O 0.311 3.706 -0.096
C 0.017 2.381 -0.111
C 0.822 1.588 -0.931
C 0.603 0.224 -1.015
C -0.423 -0.388 -0.284
C -0.661 -1.878 -0.320
C -0.361 -2.517 -1.676
O 1.045 -2.842 -1.667
C 1.495 -2.883 -0.390
O 2.641 -3.076 -0.109
C 0.326 -2.654 0.564
N 0.641 -2.040 1.828
C -1.212 0.415 0.530
C -1.008 1.792 0.622
H -0.438 4.233 1.767
H -1.539 4.507 0.394
H -0.108 5.537 0.607
H 1.614 2.062 -1.493
H 1.244 -0.367 -1.656
H -1.687 -2.080 -0.019
H -0.924 -3.440 -1.819
H -0.534 -1.851 -2.516
H -0.094 -3.647 0.754
H 0.990 -1.101 1.673
H 1.391 -2.557 2.270
H -2.004 -0.036 1.113
H -1.649 2.379 1.261

Vibrational wavenumbers, cm⁻¹: 32, 58, 71, 103, 154, 177, 204, 241, 254, 266, 276, 333, 368, 421, 426, 477, 518, 547, 562, 620, 643, 697, 725, 751, 781, 822, 827, 850, 865, 917, 951, 970, 987, 988, 1031, 1058, 1081, 1085, 1136, 1149, 1172, 1183, 1203, 1213, 1229, 1239, 1248, 1262, 1293, 1322, 1336, 1343, 1389, 1392, 1424, 1458, 1480, 1507, 1518, 1527, 1557, 1627, 1661, 1667, 1850, 3023, 3023, 3062, 3091, 3094, 3137, 3160, 3179, 3182, 3208, 3221, 3493, 3575
Zero-point energy: 6.259 eV
Entropy at 298.15 K (vibrations below 60 cm^-1 counted as 60): 480.2 J/(mol K)
Rotational constants (GHz): 1.413, 0.320, 0.313

## COc1ccc([C@H]2COC(=O)[C@@H]2N)cc1, C11H13NO3

28
COc1ccc([C@H]2COC(=O)[C@@H]2N)cc1
C 1.673 -4.480 0.394
O 0.391 -3.892 0.282
C 0.347 -2.549 0.083
C -0.932 -1.994 -0.017
C -1.083 -0.636 -0.220
C 0.028 0.210 -0.332
C -0.129 1.691 -0.525
C -0.981 2.105 -1.724
O -1.432 3.443 -1.433
C -1.341 3.679 -0.107
O -1.623 4.728 0.394
C -0.845 2.432 0.600
N -0.010 2.784 1.725
C 1.290 -0.359 -0.230
C 1.463 -1.728 -0.022
H 2.221 -4.072 1.244
H 2.254 -4.335 -0.518
H 1.501 -5.540 0.548
H -1.788 -2.648 0.070
H -2.085 -0.231 -0.290
H 0.858 2.147 -0.620
H -0.428 2.139 -2.657
H -1.855 1.464 -1.846
H -1.749 1.867 0.875
H 0.027 2.031 2.397
H -0.399 3.599 2.185
H 2.164 0.273 -0.309
H 2.462 -2.129 0.054

Vibrational wavenumbers, cm⁻¹: 32, 62, 64, 98, 146, 171, 209, 222, 237, 264, 297, 308, 372, 393, 426, 469, 525, 563, 577, 578, 646, 652, 718, 739, 791, 826, 842, 849, 857, 905, 943, 950, 978, 1030, 1059, 1080, 1083, 1097, 1133, 1153, 1183, 1196, 1198, 1213, 1215, 1237, 1248, 1269, 1295, 1319, 1339, 1356, 1381, 1402, 1423, 1462, 1480, 1507, 1517, 1528, 1557, 1629, 1646, 1667, 1851, 2961, 3024, 3061, 3070, 3093, 3142, 3161, 3171, 3180, 3207, 3222, 3503, 3598
Zero-point energy: 6.252 eV
Entropy at 298.15 K (vibrations below 60 cm^-1 counted as 60): 484.2 J/(mol K)
Rotational constants (GHz): 1.889, 0.260, 0.252

## ONc1coc(NCCl)c1F, C5H6ClFN2O2

17
ONc1coc(NCCl)c1F
O -3.364 1.046 -1.231
N -2.011 0.831 -1.621
C -1.269 0.436 -0.498
C -1.691 -0.064 0.686
O -0.600 -0.403 1.462
C 0.509 -0.096 0.762
N 1.724 -0.319 1.393
C 2.825 -0.693 0.584
Cl 2.641 -2.323 -0.207
C 0.158 0.418 -0.440
F 0.976 0.858 -1.405
H -3.846 0.455 -1.813
H -1.678 1.726 -1.960
H -2.658 -0.230 1.114
H 1.608 -0.892 2.216
H 2.957 0.007 -0.231
H 3.721 -0.759 1.188

Vibrational wavenumbers, cm⁻¹: 5, 47, 87, 143, 177, 206, 289, 294, 320, 362, 396, 477, 508, 600, 613, 658, 660, 689, 691, 759, 771, 889, 974, 1039, 1093, 1106, 1171, 1212, 1268, 1287, 1323, 1345, 1390, 1443, 1500, 1512, 1556, 1660, 1751, 3131, 3204, 3327, 3503, 3584, 3828
Zero-point energy: 3.276 eV
Entropy at 298.15 K (vibrations below 60 cm^-1 counted as 60): 432.5 J/(mol K)
Rotational constants (GHz): 1.969, 0.507, 0.466

## C=C[C@H](NC(=O)c1ccccc1)C(C)=O, C12H13NO2

28
C=C[C@H](NC(=O)c1ccccc1)C(C)=O
C 1.824 3.065 -1.571
C 0.587 2.729 -1.208
C -0.005 1.351 -1.336
N -0.106 0.746 -0.026
C -0.836 -0.409 0.075
O -1.518 -0.814 -0.853
C -0.771 -1.119 1.385
C -0.389 -0.486 2.567
C -0.354 -1.200 3.759
C -0.696 -2.547 3.774
C -1.082 -3.180 2.596
C -1.126 -2.467 1.406
C 0.804 0.480 -2.302
C 0.416 0.569 -3.749
O 1.700 -0.224 -1.896
H 2.183 4.075 -1.433
H 2.509 2.349 -2.005
H -0.064 3.469 -0.759
H -1.019 1.429 -1.730
H 0.706 0.826 0.563
H -0.149 0.569 2.568
H -0.069 -0.703 4.676
H -0.666 -3.102 4.701
H -1.351 -4.227 2.607
H -1.433 -2.933 0.481
H 1.184 0.124 -4.374
H 0.240 1.605 -4.037
H -0.521 0.025 -3.876

Vibrational wavenumbers, cm⁻¹: 29, 43, 50, 62, 76, 120, 140, 162, 175, 226, 280, 288, 343, 410, 417, 430, 438, 507, 528, 610, 625, 628, 679, 695, 704, 728, 806, 821, 865, 894, 949, 964, 972, 990, 996, 1013, 1018, 1020, 1047, 1051, 1097, 1112, 1120, 1171, 1175, 1198, 1217, 1273, 1323, 1328, 1340, 1351, 1379, 1398, 1460, 1475, 1481, 1484, 1513, 1539, 1630, 1652, 1688, 1731, 1786, 3043, 3074, 3116, 3151, 3164, 3168, 3182, 3188, 3198, 3207, 3214, 3244, 3619
Zero-point energy: 6.155 eV
Entropy at 298.15 K (vibrations below 60 cm^-1 counted as 60): 511.5 J/(mol K)
Rotational constants (GHz): 1.352, 0.318, 0.284